Calculated positions (Å), relaxed molecules. Atoms in no particular order

atom x y z
C1 -0.92 -0.36 0.77
O2 -0.51 -3.08 -0.83
H3 -2.62 0.69 0.22
H4 1.17 1.15 0.27
H5 -3.71 0.35 -3.97
H6 2.62 3.02 0.90
C7 3.64 0.78 3.23
H8 0.79 -0.88 -0.46
H9 4.20 2.81 2.79
C10 0.29 -1.21 0.45
C11 -2.89 -0.90 -2.26
C12 2.69 2.09 1.45
C13 2.83 -0.28 2.88
H14 -1.28 1.66 -2.96
C15 -2.09 1.07 -2.55
H16 -2.82 1.72 -2.08
H17 4.32 0.68 4.06
C18 -0.16 -2.65 0.24
C19 -2.79 0.04 -3.48
H20 -2.10 -0.35 -4.22
C21 -1.78 0.11 -0.14
H22 2.87 -1.22 3.41
C23 3.57 1.98 2.52
H24 -0.79 -0.56 -1.92
H25 -2.74 -1.97 -2.41
H26 -0.15 -3.28 1.15
O27 1.19 -1.27 1.54
C28 1.94 -0.16 1.81
C29 -1.73 -0.11 -1.61
H30 -3.82 -0.74 -1.71
C31 1.86 1.03 1.09
H32 -1.07 -0.17 1.82

Bonds of each atom but hydrogen, with their lengths:
C1: C10 1.51, C21 1.34, H32 1.08
O2: C18 1.21
C7: C13 1.38, H17 1.08, C23 1.40
C10: C1 1.51, H8 1.09, C18 1.52, O27 1.41
C11: C19 1.54, H25 1.09, C29 1.55, H30 1.09
C12: H6 1.08, C23 1.39, C31 1.39
C13: C7 1.38, H22 1.08, C28 1.40
C15: H14 1.08, H16 1.08, C19 1.55, C29 1.55
C18: O2 1.21, C10 1.52, H26 1.11
C19: H5 1.09, C11 1.54, C15 1.55, H20 1.08
C21: C1 1.34, H3 1.08, C29 1.49
C23: C7 1.40, H9 1.08, C12 1.39
O27: C10 1.41, C28 1.37
C28: C13 1.40, O27 1.37, C31 1.39
C29: C11 1.55, C15 1.55, C21 1.49, H24 1.09
C31: H4 1.08, C12 1.39, C28 1.39

Double bonds: C1=C21, O2=C18
Aromatic bonds: C7:C13, C7:C23, C12:C23, C12:C31, C13:C28, C28:C31

C10 [C@@H]: H8, C1, O27 clockwise seen from C18
C1=C21 Z: C10 and C29 on the same side

SMILES: O=C[C@@H](/C=C\C1CCC1)Oc1ccccc1

Atoms in the order of the SMILES: O2, C18, C10, C1, C21, C29, C11, C19, C15, O27, C28, C13, C7, C23, C12, C31


atom x y z
C1 0.56 1.38 0.12
H2 0.89 -1.04 -2.07
H3 2.59 0.64 -2.09
H4 0.99 2.44 -2.67
C5 -0.64 -0.58 1.46
H6 0.30 -2.52 1.42
H7 -2.54 -1.36 0.77
C8 0.03 1.14 -1.28
H9 -0.29 -1.99 -0.15
C10 -0.76 0.69 0.61
H11 -0.58 0.55 3.31
H12 1.48 0.86 0.38
O13 1.42 -0.89 -2.86
H14 -1.95 0.13 -1.38
C15 0.00 -0.22 2.80
H16 -2.01 -2.03 2.31
H17 0.06 -1.09 3.45
H18 -1.41 1.40 1.14
H19 -0.10 1.25 -3.40
H20 0.66 2.43 0.40
C21 -2.05 -1.12 1.71
H22 1.02 0.16 2.66
C23 1.82 0.47 -2.85
C24 0.19 -1.65 0.77
C25 0.64 1.41 -2.62
H26 -2.66 -0.39 2.24
C27 -1.10 0.55 -0.86
H28 2.27 0.66 -3.82
H29 1.19 -1.29 0.52

Bonds of each atom but hydrogen, with their lengths:
C1: C8 1.52, C10 1.57, H12 1.09, H20 1.09
C5: C10 1.53, C15 1.53, C21 1.53, C24 1.52
C8: C1 1.52, C25 1.50, C27 1.34
C10: C1 1.57, C5 1.53, H18 1.10, C27 1.52
O13: H2 0.96, C23 1.42
C15: C5 1.53, H11 1.09, H17 1.09, H22 1.10
C21: C5 1.53, H7 1.09, H16 1.09, H26 1.09
C23: H3 1.10, O13 1.42, C25 1.53, H28 1.09
C24: C5 1.52, H6 1.09, H9 1.09, H29 1.09
C25: H4 1.09, C8 1.50, H19 1.09, C23 1.53
C27: C8 1.34, C10 1.52, H14 1.08

Double bond: C8=C27

SMILES: CC(C)(C)[C@@H]1C=C(CCO)C1

Atoms in the order of the SMILES: C24, C5, C15, C21, C10, C27, C8, C25, C23, O13, C1


atom x y z
C1 0.24 1.53 0.48
C2 0.46 0.26 0.25
F3 -1.60 -1.51 0.20
C4 -0.39 -2.03 0.00
F5 -0.20 -2.97 0.94
H6 0.26 1.88 1.51
H7 -0.60 3.23 -0.21
F8 -0.42 -2.67 -1.18
H9 1.69 -1.40 -0.15
N10 0.05 2.52 -0.49
H11 -0.18 2.15 -1.40
C12 0.70 -1.01 0.03

Bonds of each atom but hydrogen, with their lengths:
C1: C2 1.31, H6 1.09, N10 1.40
C2: C1 1.31, C12 1.31
F3: C4 1.33
C4: F3 1.33, F5 1.34, F8 1.34, C12 1.49
F5: C4 1.34
F8: C4 1.34
N10: C1 1.40, H7 1.00, H11 1.01
C12: C2 1.31, C4 1.49, H9 1.08

Double bonds: C1=C2, C2=C12

SMILES: NC=C=CC(F)(F)F

Atoms in the order of the SMILES: N10, C1, C2, C12, C4, F8, F5, F3


atom x y z
Cl1 1.33 -1.52 -0.55
Cl2 1.62 1.32 0.04
H3 0.64 -0.35 1.35
C4 -0.76 0.17 -0.21
F5 -1.58 -0.89 0.08
C6 0.64 -0.13 0.29
H7 -0.74 0.32 -1.29
H8 -1.14 1.06 0.29

Bonds of each atom but hydrogen, with their lengths:
Cl1: C6 1.76
Cl2: C6 1.77
C4: F5 1.37, C6 1.52, H7 1.09, H8 1.09
F5: C4 1.37
C6: Cl1 1.76, Cl2 1.77, H3 1.08, C4 1.52

SMILES: FCC(Cl)Cl

Atoms in the order of the SMILES: F5, C4, C6, Cl1, Cl2


atom x y z
H1 0.29 1.58 -0.27
H2 -3.71 -0.64 3.73
C3 1.95 2.18 -4.50
H4 0.85 -2.48 3.20
C5 -1.12 -2.35 2.35
H6 2.31 1.77 -5.44
C7 1.50 1.35 -3.49
H8 -1.65 -3.73 0.81
C9 -2.71 -1.04 3.62
C10 -2.40 -1.83 2.51
C11 -0.10 -1.02 -0.03
C12 -0.27 -2.35 -0.03
C13 1.06 3.26 -2.11
C14 1.04 1.88 -2.27
Cl15 2.51 4.59 -5.58
H16 -0.35 -0.45 0.85
C17 0.39 -0.29 -1.18
C18 0.55 1.05 -1.17
H19 -3.15 -2.03 1.77
H20 1.52 0.28 -3.64
C21 1.95 3.56 -4.31
C22 -0.15 -2.08 3.32
H23 1.51 5.18 -2.99
C24 -0.46 -1.29 4.42
C25 -1.74 -0.77 4.58
H26 0.63 -0.87 -2.07
H27 -0.02 -2.92 -0.92
H28 -1.98 -0.17 5.44
C29 -0.78 -3.17 1.13
H30 0.71 3.69 -1.18
C31 1.51 4.11 -3.12
H32 -0.02 -3.91 1.39
H33 0.30 -1.09 5.17

Bonds of each atom but hydrogen, with their lengths:
C3: H6 1.09, C7 1.38, C21 1.39
C5: C10 1.39, C22 1.40, C29 1.51
C7: C3 1.38, C14 1.41, H20 1.08
C9: H2 1.08, C10 1.40, C25 1.39
C10: C5 1.39, C9 1.40, H19 1.07
C11: C12 1.34, H16 1.08, C17 1.45
C12: C11 1.34, H27 1.09, C29 1.51
C13: C14 1.39, H30 1.08, C31 1.39
C14: C7 1.41, C13 1.39, C18 1.46
Cl15: C21 1.73
C17: C11 1.45, C18 1.35, H26 1.09
C18: H1 1.08, C14 1.46, C17 1.35
C21: C3 1.39, Cl15 1.73, C31 1.38
C22: H4 1.08, C5 1.40, C24 1.39
C24: C22 1.39, C25 1.39, H33 1.09
C25: C9 1.39, C24 1.39, H28 1.08
C29: C5 1.51, H8 1.08, C12 1.51, H32 1.09
C31: C13 1.39, C21 1.38, H23 1.08

Double bonds: C11=C12, C17=C18
Aromatic bonds: C3:C7, C3:C21, C5:C10, C5:C22, C7:C14, C9:C10, C9:C25, C13:C14, C13:C31, C21:C31, C22:C24, C24:C25

C18=C17 E: C14 and C11 on opposite sides
C11=C12 E: C17 and C29 on opposite sides

SMILES: Clc1ccc(/C=C/C=C/Cc2ccccc2)cc1

Atoms in the order of the SMILES: Cl15, C21, C3, C7, C14, C18, C17, C11, C12, C29, C5, C22, C24, C25, C9, C10, C13, C31


atom x y z
H1 -0.41 -2.30 -1.87
F2 -0.84 -4.44 1.34
H3 -0.35 0.25 2.36
F4 -2.58 -3.86 0.23
C5 0.00 -0.42 -0.94
H6 1.24 4.30 0.47
H7 0.30 0.05 -1.87
C8 0.93 2.45 -0.71
C9 -0.78 -2.36 0.24
H10 -1.06 -2.12 2.36
H11 0.37 2.18 1.29
F12 -0.80 -4.46 -0.82
C13 -0.76 -1.64 1.44
C14 0.45 1.72 0.31
C15 0.03 0.32 0.25
C16 -0.37 -0.31 1.43
F17 2.11 5.78 -1.08
C18 -1.25 -3.78 0.25
N19 1.79 4.48 -1.51
C20 -0.40 -1.74 -0.95
C21 1.33 3.83 -0.51
H22 1.05 2.06 -1.71

Bonds of each atom but hydrogen, with their lengths:
F2: C18 1.34
F4: C18 1.33
C5: H7 1.08, C15 1.40, C20 1.38
C8: C14 1.34, C21 1.45, H22 1.08
C9: C13 1.40, C18 1.50, C20 1.39
F12: C18 1.35
C13: C9 1.40, H10 1.08, C16 1.39
C14: C8 1.34, H11 1.09, C15 1.46
C15: C5 1.40, C14 1.46, C16 1.40
C16: H3 1.09, C13 1.39, C15 1.40
F17: N19 1.41
C18: F2 1.34, F4 1.33, C9 1.50, F12 1.35
N19: F17 1.41, C21 1.28
C20: H1 1.08, C5 1.38, C9 1.39
C21: H6 1.09, C8 1.45, N19 1.28

Double bonds: C8=C14, N19=C21
Aromatic bonds: C5:C15, C5:C20, C9:C13, C9:C20, C13:C16, C15:C16

N19=C21 E: F17 and C8 on opposite sides
C8=C14 E: C21 and C15 on opposite sides

SMILES: F/N=C/C=C/c1ccc(C(F)(F)F)cc1

Atoms in the order of the SMILES: F17, N19, C21, C8, C14, C15, C5, C20, C9, C18, F2, F12, F4, C13, C16


atom x y z
H1 -1.21 1.38 -1.28
C2 -1.09 -0.09 0.28
C3 0.78 1.93 1.51
C4 -0.32 -1.12 -0.40
C5 0.73 -3.11 -1.02
C6 0.32 2.00 0.09
H7 1.93 3.14 -0.64
H8 0.65 2.66 -1.88
H9 -0.44 -2.89 0.84
H10 0.01 2.29 2.19
H11 1.66 -2.58 -2.94
H12 1.00 0.90 1.80
H13 -1.80 1.88 0.30
C14 1.07 -2.32 -2.08
N15 -1.87 -0.23 1.29
C16 -1.01 1.34 -0.21
C17 -0.07 -2.44 -0.06
S18 0.44 -0.74 -1.91
C19 1.00 2.64 -0.86
H20 -2.57 -1.47 2.48
O21 -1.93 -1.55 1.77
H22 1.68 2.52 1.66
H23 1.03 -4.15 -0.93

Bonds of each atom but hydrogen, with their lengths:
C2: C4 1.45, N15 1.28, C16 1.51
C3: C6 1.49, H10 1.09, H12 1.09, H22 1.09
C4: C2 1.45, C17 1.39, S18 1.73
C5: C14 1.37, C17 1.42, H23 1.09
C6: C3 1.49, C16 1.51, C19 1.33
C14: C5 1.37, H11 1.07, S18 1.71
N15: C2 1.28, O21 1.41
C16: H1 1.09, C2 1.51, C6 1.51, H13 1.08
C17: C4 1.39, C5 1.42, H9 1.07
S18: C4 1.73, C14 1.71
C19: C6 1.33, H7 1.08, H8 1.08
O21: N15 1.41, H20 0.96

Double bonds: C2=N15, C6=C19
Aromatic bonds: C4:C17, C4:S18, C5:C14, C5:C17, C14:S18

C2=N15 Z: C4 and O21 on the same side

SMILES: C=C(C)C/C(=N/O)c1cccs1

Atoms in the order of the SMILES: C19, C6, C3, C16, C2, N15, O21, C4, C17, C5, C14, S18


atom x y z
H1 -0.67 0.54 1.42
O2 -2.68 1.92 0.10
C3 -2.61 0.56 0.48
H4 -3.08 0.49 1.46
H5 2.05 1.31 0.44
O6 -1.90 0.64 -2.48
H7 -0.22 1.41 -0.77
H8 1.30 -1.25 1.99
C9 -1.17 0.06 0.58
C10 1.93 -0.39 1.83
H11 0.94 -1.40 -0.48
H12 -1.52 -1.53 -3.00
H13 3.27 -1.52 0.47
C14 3.12 -0.55 0.92
H15 -3.18 -0.06 -0.20
C16 -0.33 0.33 -0.68
H17 2.03 0.26 2.69
H18 -2.55 1.95 -0.86
C19 1.05 -0.33 -0.62
H20 4.02 -0.01 1.16
C21 1.92 0.24 0.47
C22 -1.12 -0.08 -1.89
O23 -0.94 -1.37 -2.24
H24 1.54 -0.19 -1.59
H25 -1.19 -1.02 0.79

Bonds of each atom but hydrogen, with their lengths:
O2: C3 1.41, H18 0.97
C3: O2 1.41, H4 1.09, C9 1.53, H15 1.08
O6: C22 1.21
C9: H1 1.09, C3 1.53, C16 1.54, H25 1.10
C10: H8 1.08, C14 1.51, H17 1.08, C21 1.50
C14: C10 1.51, H13 1.08, H20 1.08, C21 1.51
C16: H7 1.09, C9 1.54, C19 1.53, C22 1.50
C19: H11 1.08, C16 1.53, C21 1.51, H24 1.10
C21: H5 1.08, C10 1.50, C14 1.51, C19 1.51
C22: O6 1.21, C16 1.50, O23 1.35
O23: H12 0.97, C22 1.35

Double bond: O6=C22

C16 [C@@H]: H7, C9, C19 clockwise seen from C22

SMILES: O=C(O)[C@@H](CCO)CC1CC1

Atoms in the order of the SMILES: O6, C22, O23, C16, C9, C3, O2, C19, C21, C14, C10